# Reaction thermochemistry (calculated, isolated molecules, 298.15 K, machine-learned potential, ±3 kJ/mol)

reaction: heat of reaction (kJ/mol) | ΔG (kJ/mol)
- COC1NC(=O)C1C=O + chlorine, ClCl -> O=CC1C(=O)NC1OCCl + hydrogen chloride, Cl: -130 | -127
- COC1NC(=O)C1C=O + water, O -> COC1NC(=O)C1C(O)O: -42 | 9
- COC1NC(=O)C1C=O + methylamine, CN -> CN=CC1C(=O)NC1OC + water, O: -26 | -20
- COC1NC(=O)C1C=O + methanol, CO -> COC(O)C1C(=O)NC1OC: -62 | -5
- COC1NC(=O)C1C=O + hydroxylamine, NO -> COC1NC(=O)C1C=NO + water, O: -55 | -47
- COC1NC(=O)C1C=O + hydrogen peroxide, OO -> COC1NC(=O)C1C(=O)O + water, O: -368 | -361
- COC1NC(=O)C1C=O + hydrogen, [H][H] -> COC1NC(=O)C1CO: -84 | -45
- COC1NC(=O)C1C=O + hydrogen cyanide, C#N -> COC1NC(=O)C1C(O)C#N: -62 | -13
- C#CC(CC(N)=O)Oc1ccon1 + chlorine, ClCl -> C#CC(CC(N)=O)Oc1nocc1Cl + hydrogen chloride, Cl: -96 | -94
- C#CC(CC(N)=O)Oc1ccon1 + methane, C -> propyne, C#CC + NC(=O)CCOc1ccon1: 0 | -5
- C#CC(CC(N)=O)Oc1ccon1 + nitric acid, O[N+](=O)[O-] -> C#CC(CC(N)=O)Oc1nocc1[N+](=O)[O-] + water, O: -88 | -82
- C#CC(CC(N)=O)Oc1ccon1 + nitric acid, O[N+](=O)[O-] -> C#CC(CC(N)=O)Oc1cc([N+](=O)[O-])on1 + water, O: -84 | -80
- C#CC(CC(N)=O)Oc1ccon1 + water, O -> C#CC(CC(=O)O)Oc1ccon1 + ammonia, N: 6 | 5
- C#CC(CC(N)=O)Oc1ccon1 + hydrogen, [H][H] -> C=CC(CC(N)=O)Oc1ccon1: -185 | -148
- C#CC(CC(N)=O)Oc1ccon1 + chlorine, ClCl -> C#CC(CC(N)=O)Oc1cc(Cl)on1 + hydrogen chloride, Cl: -108 | -106
- C#CC(CC(N)=O)Oc1ccon1 + chlorine, ClCl -> C#CC(Cl)(CC(N)=O)Oc1ccon1 + hydrogen chloride, Cl: -106 | -104
- CC(=O)C=C(O)Cl + hydroxylamine, NO -> CC(C=C(O)Cl)=NO + water, O: -29 | -22
- CC(=O)C=C(O)Cl + hydrogen chloride, Cl -> CC(=O)C(Cl)C(O)Cl: -2 | 42
- CC(=O)C=C(O)Cl + methane, C -> CC=C(O)Cl + acetaldehyde, CC=O: 89 | 73
- CC(=O)C=C(O)Cl + bromine, BrBr -> CC(=O)C(Br)C(O)(Cl)Br: -46 | 2
- CC(=O)C=C(O)Cl + hydrogen, [H][H] -> CC(O)C=C(O)Cl: -3 | 29
- CC(=O)C=C(O)Cl + methane, C -> ethane, CC + O=CC=C(O)Cl: 44 | 43
- CC(=O)C=C(O)Cl + water, O -> CC(O)(O)C=C(O)Cl: 21 | 70
- CC(=O)C=C(O)Cl + water, O -> CC(=O)C(O)C(O)Cl: -2 | 45
- Nc1ccc(-c2ccc(C3CO3)[nH]2)cc1 + nitric acid, O[N+](=O)[O-] -> Nc1ccc(-c2ccc(C3CO3)[nH]2)c([N+](=O)[O-])c1 + water, O: -115 | -107
- Nc1ccc(-c2ccc(C3CO3)[nH]2)cc1 + water, O -> Nc1ccc(-c2ccc(C(O)CO)[nH]2)cc1: -101 | -54
- Nc1ccc(-c2ccc(C3CO3)[nH]2)cc1 + chlorine, ClCl -> Nc1ccc(-c2ccc(C3OC3Cl)[nH]2)cc1 + hydrogen chloride, Cl: -129 | -125
- Nc1ccc(-c2ccc(C3CO3)[nH]2)cc1 + chlorine, ClCl -> Nc1ccc(-c2cc(Cl)c(C3CO3)[nH]2)cc1 + hydrogen chloride, Cl: -117 | -115
- Nc1ccc(-c2ccc(C3CO3)[nH]2)cc1 + chlorine, ClCl -> Nc1ccc(-c2ccc(C3CO3)[nH]2)cc1Cl + hydrogen chloride, Cl: -128 | -124
- Nc1ccc(-c2ccc(C3CO3)[nH]2)cc1 + chlorine, ClCl -> Nc1ccc(-c2ccc(C3(Cl)CO3)[nH]2)cc1 + hydrogen chloride, Cl: -126 | -122
- Nc1ccc(-c2ccc(C3CO3)[nH]2)cc1 + nitric acid, O[N+](=O)[O-] -> Nc1ccc(-c2cc([N+](=O)[O-])c(C3CO3)[nH]2)cc1 + water, O: -137 | -130